**Calculated reaction thermochemistry (isolated molecules, 298.15 K, ±0.7 kcal/mol)**

reaction                                                                     reaction enthalpy (kcal/mol)  ΔG (kcal/mol)
NN1CCC([N+](=O)[O-])C1Cl + Cl = NN1CCC([N+](=O)[O-])C1 + ClCl                34.4                          33.9
N#CCOC(=O)C(O)C1CC=CCC1 = C=CC(O)C(=O)OCC#N + C=CC=C                         41.8                          26.7
CC(O)S(C)=O + Cl = CC(Cl)S(C)=O + O                                          -0.7                          -1.7
Nc1ccc(C(Cl)C(CC(=O)O)C(=O)O)cc1 + Cl = Nc1ccc(CC(CC(=O)O)C(=O)O)cc1 + ClCl  26.9                          25.9
CSC1CN(Cl)C(=O)C1Cl + Cl = CSC1CC(=O)N(Cl)C1 + ClCl                          25.8                          25.2
CC1C(Br)C1c1ccc(N)cc1 = CC1C=C1c1ccc(N)cc1 + Br                              34.0                          22.6